Computed bond dissociation enthalpy by substituent (gas phase, 298.15 K, ±2 kJ/mol)

substituent: molecule; product; bond dissociation enthalpy (kJ/mol)
bromo: BrCCCc1ccncc1; BrCC[CH]c1ccncc1 + [H]; 375
cyclobutyl: c1cc(CCCC2CCC2)ccn1; [CH](CCC1CCC1)c1ccncc1 + [H]; 369
hydroxymethyl: OCCCCc1ccncc1; OCCC[CH]c1ccncc1 + [H]; 366
hydroxy: OCCCc1ccncc1; OCC[CH]c1ccncc1 + [H]; 374
H: CCCc1ccncc1; CC[CH]c1ccncc1 + [H]; 370
2-hydroxyethyl: OCCCCCc1ccncc1; OCCCC[CH]c1ccncc1 + [H]; 373
methyl: CCCCc1ccncc1; CCC[CH]c1ccncc1 + [H]; 372

nitro: CCCCCC[N+](=O)[O-]; CCCC[CH]C[N+](=O)[O-] + [H]; 416
carbamoyl: CCCCCCC(N)=O; CCCC[CH]CC(N)=O + [H]; 417
formyl: CCCCCCC=O; CCCC[CH]CC=O + [H]; 414
carboxy: CCCCCCC(=O)O; CCCC[CH]CC(=O)O + [H]; 417
methoxy: CCCCCCOC; CCCC[CH]COC + [H]; 416
acetoxy: CCCCCCOC(C)=O; CCCC[CH]COC(C)=O + [H]; 417
fluoro: CCCCCCF; CCCC[CH]CF + [H]; 418
methoxycarbonyl: CCCCCCC(=O)OC; CCCC[CH]CC(=O)OC + [H]; 415
hydroxymethyl: CCCCCCCO; CCCC[CH]CCO + [H]; 414
ethynyl: C#CCCCCCC; C#CC[CH]CCCC + [H]; 418
acetamido: CCCCCCNC(C)=O; CCCC[CH]CNC(C)=O + [H]; 415
tert-butyl: CCCCCCC(C)(C)C; CCCC[CH]CC(C)(C)C + [H]; 412

methoxy: COCC(O)CCc1ccccc1; COCC([O])CCc1ccccc1 + [H]; 451
carboxy: O=C(O)CC(O)CCc1ccccc1; [O]C(CCc1ccccc1)CC(=O)O + [H]; 456
acetamido: CC(=O)NCC(O)CCc1ccccc1; CC(=O)NCC([O])CCc1ccccc1 + [H]; 449
chloro: OC(CCl)CCc1ccccc1; [O]C(CCl)CCc1ccccc1 + [H]; 454
cyano: N#CCC(O)CCc1ccccc1; N#CCC([O])CCc1ccccc1 + [H]; 445
bromo: OC(CBr)CCc1ccccc1; [O]C(CBr)CCc1ccccc1 + [H]; 451
dimethylamino: CN(C)CC(O)CCc1ccccc1; CN(C)CC([O])CCc1ccccc1 + [H]; 441
hydroxy: OCC(O)CCc1ccccc1; [O]C(CO)CCc1ccccc1 + [H]; 443
acetoxy: CC(=O)OCC(O)CCc1ccccc1; CC(=O)OCC([O])CCc1ccccc1 + [H]; 451
hydroxymethyl: OCCC(O)CCc1ccccc1; [O]C(CCO)CCc1ccccc1 + [H]; 451
methyl: CCC(O)CCc1ccccc1; CCC([O])CCc1ccccc1 + [H]; 439
tert-butyl: CC(C)(C)CC(O)CCc1ccccc1; CC(C)(C)CC([O])CCc1ccccc1 + [H]; 439